Enthalpies of isomers, calculated (isolated molecules, 298.15 K):

C13H15N3O3 (±3 kJ/mol)

isomer,relative enthalpy (kJ/mol)
CCOCn1cncc1OC(=O)c1ccccc1N,0
COc1ccc(CO[C@@H]2Cc3nnoc3CN2)cc1,231
C[C@@H](c1cccnc1)c1c[nH]c([C@@H](CO)[N+](=O)[O-])c1,254
O=[N+]([O-])[C@@]12CCC[C@@H]1c1ccc(/C=N/O)cc1CN2,332

C13H12OS2 (±1.1 kJ/mol)

isomer,relative enthalpy (kJ/mol)
C[S@@](=O)c1cccc(/C=C/c2cccs2)c1,0
C[S@@](=O)c1cccc(/C=C\c2cccs2)c1,14

C17H18N4O2S (±1.4 kJ/mol)

isomer,relative enthalpy (kJ/mol)
O=[N+]([O-])/C(=C/[C@@H]1CSC[C@H]2CCC[C@@H]21)c1cccc2nncnc12,0
O=[N+]([O-])/C(=C/[C@@H]1CSC[C@@H]2CCC[C@@H]21)c1cccc2nncnc12,5
O=[N+]([O-])/C(=C\[C@@H]1CSC[C@@H]2CCC[C@H]21)c1cccc2nncnc12,5
O=[N+]([O-])/C(=C/[C@@H]1CSC[C@H]2CCC[C@H]21)c1cccc2nncnc12,7

C9H9NO2S (±1 kJ/mol)

isomer,relative enthalpy (kJ/mol)
O=C(CS)/N=C/Oc1ccccc1,0
O=C(CS)/N=C\Oc1ccccc1,7

C8H16N2OS3 (±1 kJ/mol)

isomer,relative enthalpy (kJ/mol)
CC(=O)N[C@@H](S)[C@H]1[C@@H](S)CSCN1C,0
CC(=O)N[C@@H](S)[C@@H]1[C@@H](S)CSCN1C,2
CC(=O)N[C@@H](S)[C@@H]1[C@H](S)CSCN1C,5
CC(=O)N[C@@H](S)[C@H]1[C@H](S)CSCN1C,6

C13H19ClFNO4S2 (±4 kJ/mol)

isomer,relative enthalpy (kJ/mol)
CCN(C)[C@@H](CCl)c1sc(F)c(C(=O)OC)c1CS(C)(=O)=O,0
CO[C@@]1(S(=O)(=O)c2ccco2)CCN[C@@](F)(Cl)[C@H](SC)CC1,105

C10H8N4O (±1 kJ/mol)

isomer,relative enthalpy (kJ/mol)
Oc1cccc(/C=N/c2ccnnn2)c1,0
Oc1cccc(/C=N\c2ccnnn2)c1,23

C7H11Cl (±1.5 kJ/mol)

isomer,relative enthalpy (kJ/mol)
C=C[C@@H]1CCC[C@@H]1Cl,0
C=C(Cl)/C=C/C(C)C,38
C=C(/C=C/CC)CCl,46
C=CCC[C@@H](Cl)C=C,65
C=C(C)[C@@H]1C[C@H]1CCl,75